Effects of one substituent (computed, isolated molecules, 298.15 K, ±0.6 kcal/mol)

Bond dissociation enthalpy

substituent     molecule                    product                              bond dissociation enthalpy (kcal/mol)
carboxymethyl   O=C(O)CCc1cccc(C(=O)O)c1    O=C(O)C[CH]c1cccc(C(=O)O)c1 + [H]    89.0
propargyl       C#CCCc1cccc(C(=O)O)c1       C#CC[CH]c1cccc(C(=O)O)c1 + [H]       89.7
benzyl          O=C(O)c1cccc(CCc2ccccc2)c1  O=C(O)c1cccc([CH]Cc2ccccc2)c1 + [H]  89.5
hydroxymethyl   O=C(O)c1cccc(CCO)c1         O=C(O)c1cccc([CH]CO)c1 + [H]         90.7
difluoromethyl  O=C(O)c1cccc(CC(F)F)c1      O=C(O)c1cccc([CH]C(F)F)c1 + [H]      92.1

substituent      molecule                      product                           bond dissociation enthalpy (kcal/mol)
cyclopropyl      COC(=O)C(O)C(=O)OCC1CC1       COC(=O)[CH]O + O=[C]OCC1CC1       74.0
methylsulfonyl   COC(=O)C(O)C(=O)OCS(C)(=O)=O  COC(=O)[CH]O + CS(=O)(=O)CO[C]=O  77.0
trifluoromethyl  COC(=O)C(O)C(=O)OCC(F)(F)F    COC(=O)[CH]O + O=[C]OCC(F)(F)F    75.6
acetamido        COC(=O)C(O)C(=O)OCNC(C)=O     COC(=O)[CH]O + CC(=O)NCO[C]=O     76.3
methoxy          COCOC(=O)C(O)C(=O)OC          COCO[C]=O + COC(=O)[CH]O          73.5

Deprotonation enthalpy

substituent  molecule       product            deprotonation enthalpy (kcal/mol)
acetoxy      CC(=O)OCOCC=O  CC(=O)OCO[CH-]C=O  356.8
acetamido    CC(=O)NCOCC=O  CC(=O)NCO[CH-]C=O  345.8
chloro       O=CCOCCl       O=C[CH-]OCCl       352.5
mercapto     O=CCOCS        O=C[CH-]OCS        356.5
bromo        O=CCOCBr       O=C[CH-]OCBr       350.5